**Enthalpies of isomers of C10H14N2O, computed (isolated molecules, 298.15 K, ±0.01 eV)**

isomer: relative enthalpy (eV)
C/N=C(/CCO)c1ccc(N)cc1: 0.000
C/N=C(\CCO)c1ccc(N)cc1: 0.097